## Conformers of CN(C)C(C)(C)CC(C)(C)C, computed (isolated molecules, atoms numbered as in the SMILES, hydrogens last, ±0.4 kJ/mol)

conformer: shape | energy above the lowest (kJ/mol)
1: C1-N2-C4-C5 170°; N2-C4-C7-C8 -50°; C4-C7-C8-C9 -168° | 0.0
2: C1-N2-C4-C5 -167°; N2-C4-C7-C8 -166°; C4-C7-C8-C9 -51° | 4.9
3: C1-N2-C4-C5 77°; N2-C4-C7-C8 -162°; C4-C7-C8-C9 -53° | 7.9
4: C1-N2-C4-C5 -70°; N2-C4-C7-C8 64°; C4-C7-C8-C9 47° | 19.7